Computed geometry (gas phase, Å, at the energy minimum):

CP(C)C[C@H]1[C@@H](NN)N[C@]2(CCO)NCN[C@H]12, C10H24N5OP:

Rotational constants (GHz): 0.843, 0.242, 0.213

41
C10H24N5OP
H -1.9096 -2.8207 1.6099
H 2.4921 -1.0482 -1.0617
H -1.1554 -4.3792 -1.8904
H -0.3074 -5.6027 -0.9224
C -0.2720 -1.8315 -0.8360
P -0.0900 -3.4131 0.1020
H -1.5650 3.2505 -1.2643
H 2.0792 -1.8131 0.9638
C -1.9435 2.4987 -0.5726
H 1.3471 1.3721 1.9007
H -2.9941 2.7032 -0.3827
C 1.1238 2.7338 -0.2501
H 0.6000 -1.7338 -1.4870
H 1.9255 3.3728 1.6554
H 0.6140 -4.5065 -1.9478
C -1.7798 -3.5461 0.8076
C -0.4240 0.7338 -0.7241
C 0.0685 1.7844 0.3155
C -0.2596 -4.5826 -1.3012
N -1.1534 2.5611 0.6550
C -0.4131 -0.5928 0.0397
N -1.7584 1.1664 -1.1644
H 0.7249 3.2172 -1.1455
H -1.6220 2.0363 1.3868
C 0.6434 -0.3997 1.1479
H -1.1416 -1.9064 -1.4973
N 2.0189 -0.8034 0.8947
H -2.5461 -3.3805 0.0477
H 0.2641 0.6952 -1.5687
N 2.5406 -0.3303 -0.3477
C 1.5639 3.8207 0.7196
H 0.3679 -0.9994 2.0206
H -1.3706 -0.6583 0.5695
H 3.5185 -0.1223 -0.2011
H -0.2681 4.2450 1.0703
H 2.4030 4.3685 0.2912
H 1.9788 2.1292 -0.5528
H -2.4478 0.5452 -0.7590
N 0.5137 1.0114 1.4602
O 0.5469 4.7646 0.9842
H -1.9136 -4.5394 1.2344

CP(C)C[C@H]1CC[C@H](C(F)(F)F)C[C@H]1C[C@H]1CCCNC[C@H]1NO, C17H32F3N2OP:

Rotational constants (GHz): 0.187, 0.159, 0.100

56
C17H32F3N2OP
C -0.2486 0.2481 0.8863
C -0.1286 1.5866 1.6210
H 1.7372 0.0943 0.0378
C 1.6837 1.0716 -2.4315
H 1.1760 1.9900 -4.9205
N -0.7791 1.3805 -4.3390
H 0.8363 2.1830 -0.8506
H -1.3839 -0.1590 -2.9465
C 1.3292 0.2604 -3.6770
H -0.8726 -0.7729 2.6382
C 1.2125 1.7176 2.3404
H 1.3241 -1.5699 3.3998
H -2.8152 -4.1229 3.2886
F 2.5133 3.2082 3.6299
H 0.5116 -0.8311 -0.8023
H 2.0117 2.0584 -2.7688
H -0.9257 1.6488 2.3666
H -1.2663 0.1732 0.4961
H -1.9431 2.6668 -3.2274
H -3.3536 -0.0721 -1.4026
C -0.0676 -0.8962 1.9014
C 0.5889 1.0787 -4.7273
F 0.3808 3.2685 3.9272
H 2.2561 -0.0923 -4.1334
C -0.9438 2.2386 -3.1718
H 0.5424 0.5162 -5.6603
O -2.9682 0.4979 -2.0703
C -0.6981 -5.0221 1.3051
H -1.2836 1.7681 -5.1213
H 2.3644 0.6625 3.8359
C -0.8470 1.4272 -1.8664
H 2.0269 1.6900 1.6113
N -1.5610 0.1525 -1.9932
H 0.6299 0.6774 4.1220
C -0.2176 -2.2756 1.2563
H -1.3467 -4.7926 0.4574
C 1.3942 0.5826 3.3463
C 1.3345 3.0639 3.0073
F 1.2413 4.0677 2.1207
C 0.5976 1.2400 -1.3529
P -0.5868 -3.6111 2.4754
H 2.0863 -0.9195 1.9650
H 0.7110 -2.5512 0.7484
H 2.5533 0.6222 -1.9474
H -0.2731 2.4225 0.9366
H -1.0894 -5.8968 1.8233
C -2.3839 -3.3045 2.7127
H -1.0061 -2.2579 0.4954
H 0.2959 -5.2689 0.9335
H -1.3871 1.9771 -1.0946
H -0.2230 3.0677 -3.1470
C 0.7008 0.1236 -0.3090
C 1.2542 -0.7718 2.6596
H 0.7503 -0.6305 -3.4200
H -2.9081 -3.2272 1.7578
H -2.5365 -2.3859 3.2781

CP(C)C[C@H]1OCC[C@H]1F, C7H14FOP:

Rotational constants (GHz): 2.333, 0.663, 0.575

24
C7H14FOP
O 0.2939 1.4752 -1.7750
C -0.9103 -0.1638 -0.4835
H -1.0358 -0.7066 2.3931
C 2.3744 1.5843 -0.6868
H 0.8340 -0.5139 -1.6756
H 2.0286 -0.3204 0.3698
P -0.9212 -1.8700 0.2271
H 0.5939 -1.3117 2.0652
H -1.2843 0.5676 0.2347
H -2.9535 -2.9434 1.0064
H 1.7017 2.8565 -2.3425
H 3.0307 1.0671 -1.3867
H -0.6666 -2.4374 2.5598
C 1.5063 0.5693 0.0229
C -0.4665 -1.5384 1.9767
H -3.1551 -1.1807 0.9873
F 0.9333 1.1788 1.1388
H -1.5983 -0.1832 -1.3314
H 2.9759 2.1655 0.0073
C 0.4391 0.2689 -1.0173
H 0.9121 3.1794 -0.7856
H -3.2203 -2.1105 -0.5242
C 1.3254 2.4004 -1.4292
C -2.7373 -2.0330 0.4488